**Proton affinities (calculated, isolated molecules, 298.15 K, ±2 kJ/mol)**

**OCCc1cnno1**

ion formed: atom, proton affinity (kJ/mol)
OCCc1c[nH+]no1: N, 842.7
OCCc1cn[nH+]o1: N, 813.9

**OCCc1cnoc1**

OCCc1c[nH+]oc1: N, 881.5
[OH2+]CCc1cnoc1: O, 768.8

**OCCc1cnon1**

OCCc1cno[nH+]1: N, 840.7
OCCc1c[nH+]on1: N, 818.5
[OH2+]CCc1cnon1: O, 811.5

**OCCc1coc(Br)c1**

[OH2+]CCc1coc(Br)c1: O, 797.6

**OCCc1conn1**

OCCc1con[nH+]1: N, 857.7
OCCc1co[nH+]n1: N, 807.9

**OCCc1csc(S)n1**

OCCc1csc(S)[nH+]1: N, 944.1
OCCc1csc([SH2+])n1: S, 761.2

**OCCc1cscn1**

OCCc1csc[nH+]1: N, 943.0

**OCCc1nc(Cl)no1**

OCCc1[nH+]c(Cl)no1: N, 860.0
OCCc1nc(Cl)[nH+]o1: N, 820.1

**OCCc1nc(O)ns1**

OCCc1[nH+]c(O)ns1: N, 910.3
OCCc1nc(O)[nH+]s1: N, 902.4
OCCc1nc([OH2+])ns1: O, 724.3

**OCCc1nc2ccccc2o1**

OCCc1[nH+]c2ccccc2o1: N, 937.1

**OCCc1nc[nH]n1**

OCCc1n[nH]c[nH+]1: N, 935.5
OCCc1nc[nH][nH+]1: N, 896.6

**OCCc1nccnc1OCN1CCC2CCCC3CCOC32C1**

OCCc1nccnc1OC[NH+]1CCC2CCCC3CCOC32C1: N, 987.7
OCCc1[nH+]ccnc1OCN1CCC2CCCC3CCOC32C1: N, 968.4
OCCc1ncc[nH+]c1OCN1CCC2CCCC3CCOC32C1: N, 953.3